**Bond strengths (calculated, isolated molecules, 298.15 K, from a machine-learned potential, ±2 kJ/mol)**

C#CC1CCN([N+](=O)[O-])CC1

bond: radicals formed | bond dissociation enthalpy (kJ/mol)
C-C: [C]#C + O=[N+]([O-])N1CC[CH]CC1 | 516.5
C-H: [C]#CC1CCN([N+](=O)[O-])CC1 + [H] | 557.8
C-H: C#C[C]1CCN([N+](=O)[O-])CC1 + [H] | 363.9
C-H: C#CC1[CH]CN([N+](=O)[O-])CC1 + [H] | 424.3
C-H: C#CC1C[CH]N([N+](=O)[O-])CC1 + [H] | 389.3
N-N: C#CC1CC[N]CC1 + O=[N+][O-] | 201.5

C#CC1CCN(c2ccccc2)CC1

C-C: [C]#C + [CH]1CCN(c2ccccc2)CC1 | 521.3
C-N: C#CC1CC[N]CC1 + [c]1ccccc1 | 400.4
C-H: [C]#CC1CCN(c2ccccc2)CC1 + [H] | 557.2
C-H: C#C[C]1CCN(c2ccccc2)CC1 + [H] | 366.4
C-H: C#CC1[CH]CN(c2ccccc2)CC1 + [H] | 425.3
C-H: C#CC1C[CH]N(c2ccccc2)CC1 + [H] | 378.0
C-H: C#CC1CCN(c2[c]cccc2)CC1 + [H] | 466.1
C-H: C#CC1CCN(c2c[c]ccc2)CC1 + [H] | 470.0
C-H: C#CC1CCN(c2cc[c]cc2)CC1 + [H] | 474.8